**Computed bonds broken and formed (isolated molecules, 298.15 K, bond dissociation enthalpies in kcal/mol, from a machine-learned potential, ±0.5 kcal/mol)**

C=Cc1[nH]nnc1F + ClCl → C=CCl + Fc1nn[nH]c1Cl; broken C-C in C=Cc1[nH]nnc1F 127.2, Cl-Cl in ClCl 57.8; formed C-Cl in C=CCl 94.6, C-Cl in Fc1nn[nH]c1Cl 100.7; ΔH 185.0 - 195.3 = -10.3 kcal/mol